Calculated tautomeric equilibria (isolated molecules, 298.15 K, ±0.4 kcal/mol)

tautomer A	tautomer B	ΔH (A to B) (kcal/mol)	ΔG (A to B) (kcal/mol)
NC(=O)C1=CCC(=S)O1	NC(=O)c1ccc(S)o1	-4.0	-5.4
NC(=O)C1C=CC(=S)O1	NC(=O)c1ccc(S)o1	-0.9	-2.5
N=C(O)c1ccc(S)o1	NC(=O)c1ccc(S)o1	-10.4	-11.8
NC(O)=C1C=CC(=S)O1	NC(=O)c1ccc(S)o1	-15.4	-17.1
CC1CCC(F)=C1O	CC1CCC(F)C1=O	-9.5	-9.4
CC1=C(O)C(F)CC1	CC1CCC(F)C1=O	-4.3	-4.0
CN=C(O)CP(C)(C)=O	CNC(=O)CP(C)(C)=O	-13.2	-13.8
CNC(O)=CP(C)(C)=O	CNC(=O)CP(C)(C)=O	-12.5	-13.4
CS(=O)(=O)C1=CSC(=Cc2ccccc2)N1	CS(=O)(=O)c1csc(Cc2ccccc2)n1	-17.5	-17.3